Geometry and vibrations (calculated, isolated molecules, Å, at the energy minimum)

O=C1CC[C@@H]([N+](=O)[O-])C[C@H]1CO, C7H11NO4

23
O=C1CC[C@@H]([N+](=O)[O-])C[C@H]1CO C7H11NO4
H -0.371 2.064 0.067
O 1.721 1.575 2.397
H 0.428 -1.347 2.540
N 0.526 1.345 2.501
H 1.156 1.198 -0.096
C -0.058 -1.846 0.492
H -0.706 1.788 -2.409
C -0.540 0.190 -0.989
H 0.750 0.805 -2.591
H -1.144 0.402 1.743
O -1.014 0.046 -3.373
H -1.112 -2.018 0.728
C 0.558 -0.922 1.545
H 0.446 -2.809 0.464
H 1.628 -0.809 1.367
C 0.087 1.075 0.093
H -0.591 -0.817 -3.414
O 0.469 -1.813 -1.836
C -0.092 0.449 1.466
O -0.204 1.780 3.378
C -0.323 0.768 -2.380
H -1.619 0.119 -0.808
C 0.006 -1.223 -0.882

Vibrational wavenumbers, cm⁻¹: 22, 66, 89, 144, 172, 180, 236, 280, 295, 354, 358, 459, 473, 530, 555, 583, 676, 733, 741, 779, 834, 905, 917, 962, 974, 1012, 1076, 1084, 1098, 1116, 1135, 1145, 1187, 1232, 1247, 1273, 1293, 1319, 1328, 1360, 1382, 1388, 1395, 1405, 1416, 1439, 1477, 1499, 1508, 1517, 1613, 1766, 3014, 3024, 3036, 3049, 3060, 3094, 3098, 3106, 3120, 3130, 3806
Zero-point energy: 118.0 kcal/mol
Entropy at 298.15 K (vibrations below 60 cm^-1 counted as 60): 439.4 J/(mol K)
Rotational constants (GHz): 1.860, 0.540, 0.465

COC(=O)C/N=C\CS(C)(=O)=O, C6H11NO4S

23
COC(=O)C/N=C\CS(C)(=O)=O C6H11NO4S
H -1.041 0.801 -1.892
C 0.049 -1.294 2.284
O 1.456 2.035 -1.684
H 0.692 -1.821 1.584
C -0.080 0.292 -2.025
O -1.903 -2.893 1.667
H 0.239 0.463 -3.049
H 1.799 3.191 0.008
S -1.631 -1.490 1.790
H -1.424 0.253 0.228
O 1.123 0.637 0.040
H -0.888 -2.656 -0.696
N -0.148 -1.136 -1.785
H 0.109 -1.740 3.274
C -0.859 -1.577 -0.829
O -2.453 -0.667 2.626
H 0.296 -0.238 2.311
H 3.151 2.160 -0.491
C 0.901 0.975 -1.095
H 2.720 3.591 -1.470
C -1.694 -0.795 0.148
H -2.756 -0.882 -0.101
C 2.342 2.791 -0.844

Vibrational wavenumbers, cm⁻¹: 30, 46, 65, 107, 121, 152, 173, 200, 203, 232, 282, 305, 319, 384, 411, 439, 478, 529, 565, 609, 701, 738, 814, 835, 918, 964, 974, 992, 1004, 1028, 1064, 1081, 1166, 1186, 1199, 1218, 1243, 1257, 1266, 1362, 1374, 1387, 1416, 1429, 1452, 1458, 1480, 1498, 1500, 1507, 1714, 1792, 3018, 3054, 3067, 3069, 3131, 3133, 3154, 3159, 3172, 3188, 3189
Zero-point energy: 112.9 kcal/mol
Entropy at 298.15 K (vibrations below 60 cm^-1 counted as 60): 482.8 J/(mol K)
Rotational constants (GHz): 1.630, 0.427, 0.377

C=C[C@@H](Br)C[C@@H](C=C)c1ccc(C(F)(F)F)cc1, C14H14BrF3

32
C=C[C@@H](Br)C[C@@H](C=C)c1ccc(C(F)(F)F)cc1 C14H14BrF3
C -1.498 -2.103 -1.553
C -1.119 -2.263 -0.223
H 3.185 -1.283 0.074
H 0.217 -1.629 1.325
H 2.727 0.230 2.700
H 0.641 0.858 1.888
C 2.732 -0.547 0.729
C -1.866 3.255 1.667
Br 0.767 3.281 -1.076
C 3.139 -0.479 1.996
H -0.768 1.640 -0.041
H 0.140 3.836 1.919
C 0.190 -0.417 -1.833
H -1.141 -1.059 -3.392
C 1.096 1.358 1.027
H 0.690 0.312 -2.457
F -2.112 -4.159 -2.517
H -2.572 2.622 1.145
C 1.675 0.306 0.080
C 0.015 2.236 0.421
H -2.259 3.941 2.402
C -0.562 3.192 1.403
H 2.146 0.831 -0.755
C 0.580 -0.563 -0.504
F -3.168 -2.407 -3.185
F -3.544 -3.214 -1.222
H 1.900 1.992 1.406
C -0.843 -1.183 -2.361
C -0.084 -1.498 0.294
C -2.583 -2.966 -2.121
H -1.633 -2.980 0.402
H 3.913 -1.139 2.361

Vibrational wavenumbers, cm⁻¹: 6, 26, 32, 46, 73, 80, 88, 114, 141, 163, 210, 218, 246, 276, 291, 312, 379, 392, 411, 419, 424, 468, 534, 545, 569, 585, 610, 617, 645, 688, 719, 758, 771, 814, 859, 861, 938, 939, 948, 959, 978, 992, 995, 1000, 1013, 1028, 1038, 1091, 1100, 1128, 1138, 1159, 1177, 1188, 1205, 1206, 1227, 1255, 1279, 1300, 1321, 1331, 1339, 1350, 1359, 1371, 1394, 1450, 1457, 1464, 1480, 1557, 1628, 1666, 1688, 1689, 3022, 3042, 3080, 3112, 3147, 3147, 3159, 3163, 3179, 3185, 3206, 3212, 3243, 3244
Zero-point energy: 154.9 kcal/mol
Entropy at 298.15 K (vibrations below 60 cm^-1 counted as 60): 578.8 J/(mol K)
Rotational constants (GHz): 0.472, 0.162, 0.146

C=C[C@@H](Br)C[C@H](C=C)c1ccc(C(F)(F)F)cc1, C14H14BrF3

32
C=C[C@@H](Br)C[C@H](C=C)c1ccc(C(F)(F)F)cc1 C14H14BrF3
C -2.449 0.958 1.750
C -1.132 0.373 2.114
C 2.125 1.219 -1.634
Br -0.963 0.411 4.076
H -0.012 -1.448 2.065
F 3.598 1.505 -3.445
C -0.952 -1.068 1.664
C -2.582 2.103 1.082
H -3.323 0.391 2.052
H -1.716 2.681 0.786
H 3.507 -0.076 -0.625
H -3.556 2.492 0.825
C -0.203 0.715 -1.323
H 0.528 2.340 -2.524
C -0.666 -3.703 0.465
H -1.918 -0.830 -0.235
H -1.243 0.944 -1.513
F 2.796 3.284 -2.540
C -0.961 -1.207 0.138
C -0.829 -2.637 -0.317
C 0.123 -0.361 -0.501
H -0.622 -3.631 1.543
H -0.576 -4.691 0.037
H -0.860 -2.776 -1.392
C 1.469 -0.642 -0.262
C 2.467 0.143 -0.821
C 3.203 2.037 -2.278
H -1.755 -1.673 2.089
H -0.318 1.003 1.763
F 4.292 2.125 -1.507
H 1.737 -1.485 0.361
C 0.790 1.504 -1.892

Vibrational wavenumbers, cm⁻¹: 6, 26, 31, 46, 78, 89, 96, 111, 149, 160, 209, 223, 241, 265, 295, 312, 332, 392, 411, 420, 439, 472, 533, 548, 584, 586, 614, 620, 645, 693, 754, 765, 772, 813, 858, 859, 888, 942, 947, 969, 974, 985, 994, 1004, 1016, 1026, 1038, 1089, 1095, 1126, 1128, 1170, 1177, 1189, 1206, 1206, 1227, 1248, 1286, 1304, 1321, 1331, 1340, 1354, 1359, 1371, 1381, 1450, 1457, 1464, 1493, 1557, 1629, 1667, 1686, 1688, 3029, 3048, 3098, 3116, 3144, 3146, 3158, 3159, 3181, 3184, 3209, 3210, 3240, 3243
Zero-point energy: 155.0 kcal/mol
Entropy at 298.15 K (vibrations below 60 cm^-1 counted as 60): 577.8 J/(mol K)
Rotational constants (GHz): 0.478, 0.150, 0.136

C#CC[C@@H](O)/C=C\C=O, C7H8O2

17
C#CC[C@@H](O)/C=C\C=O C7H8O2
C -0.068 -0.702 -0.548
H 2.321 -2.904 0.491
H -2.173 1.037 -0.193
H -0.459 -1.013 2.043
O 1.305 -1.801 1.819
H 0.489 3.317 -2.571
H 0.896 -2.366 -1.392
H -1.396 2.054 1.010
H 0.597 0.613 0.987
C 1.508 -2.187 0.681
C -1.208 1.415 0.148
C 0.743 -1.771 -0.501
H -0.555 -0.480 -1.491
C 0.001 2.775 -1.799
O -1.084 -0.402 1.630
C -0.356 0.236 0.601
C -0.563 2.178 -0.916

Vibrational wavenumbers, cm⁻¹: 51, 85, 134, 144, 212, 259, 329, 341, 359, 454, 481, 544, 614, 647, 658, 742, 813, 870, 965, 965, 1002, 1028, 1048, 1081, 1113, 1196, 1245, 1284, 1347, 1356, 1418, 1433, 1458, 1485, 1654, 1735, 2176, 2974, 3017, 3058, 3112, 3157, 3184, 3463, 3729
Zero-point energy: 83.5 kcal/mol
Entropy at 298.15 K (vibrations below 60 cm^-1 counted as 60): 399.4 J/(mol K)
Rotational constants (GHz): 3.054, 0.971, 0.822

CC(=O)O[C@@H]1C(=O)NC(=O)[C@@H]1c1ccc(C)cc1, C13H13NO4

31
CC(=O)O[C@@H]1C(=O)NC(=O)[C@@H]1c1ccc(C)cc1 C13H13NO4
C -0.967 -1.985 -1.589
C 0.122 0.177 -1.695
O 1.291 0.609 1.594
C -1.356 -0.317 0.126
O -0.123 1.952 3.679
H -2.208 3.023 2.469
H 1.418 2.647 1.360
H -2.254 -2.257 0.108
C -0.498 0.577 -0.516
O -2.335 3.088 -0.146
H -0.489 -3.617 -2.902
H 3.827 -1.138 0.519
H -2.214 -3.365 -2.660
C -0.304 2.125 2.504
C -0.185 1.930 0.076
H 0.383 -1.382 -3.140
C -1.455 2.637 0.538
C -1.586 -1.578 -0.405
H 0.802 0.854 -2.195
H 0.300 2.546 -0.677
C -0.111 -1.089 -2.223
H 2.918 -1.258 2.056
N -1.441 2.658 1.926
O 2.779 1.173 0.010
C 2.353 0.363 0.790
C -1.242 -3.344 -2.167
H -1.253 -4.105 -1.388
H -1.846 -0.035 1.050
H 2.146 -1.716 0.541
C 2.859 -1.028 0.995
C 0.668 1.855 1.361

Vibrational wavenumbers, cm⁻¹: 22, 27, 32, 42, 76, 84, 105, 117, 137, 157, 182, 230, 267, 331, 348, 355, 411, 421, 432, 499, 520, 567, 599, 622, 643, 646, 662, 674, 702, 726, 765, 806, 833, 845, 852, 896, 938, 955, 966, 984, 1011, 1026, 1038, 1046, 1065, 1072, 1134, 1149, 1194, 1210, 1220, 1229, 1243, 1268, 1281, 1315, 1334, 1346, 1362, 1372, 1388, 1414, 1418, 1448, 1479, 1486, 1496, 1503, 1556, 1625, 1665, 1804, 1813, 1856, 3040, 3060, 3074, 3107, 3117, 3129, 3140, 3165, 3175, 3183, 3184, 3193, 3618
Zero-point energy: 152.3 kcal/mol
Entropy at 298.15 K (vibrations below 60 cm^-1 counted as 60): 553.6 J/(mol K)
Rotational constants (GHz): 0.580, 0.360, 0.279